One bond to hydrogen stretched or pressed: computed positions (bohr) and forces (hartree/bohr, ±0.00018); atoms in the order of the SMILES, hydrogens last

molecule	bond	relaxed length (bohr)	length (bohr)	force on H, away from its neighbour (hartree/bohr)	energy above the relaxed shape (hartree)
C=CC/C=N/CCC#N	C6–H17	2.058	1.812	0.1236	0.0134
CS(=O)(=O)CN(C=O)CO	C1–H11	2.051	1.888	0.0740	0.0055
S=C(CC1CC1)C1CC1	C9–H21	2.039	1.876	0.0758	0.0057
O=C(O)CCOC(=S)CCl	C5–H14	2.057	2.263	-0.0513	0.0058
CP(C)(=O)c1cccc(S)c1	C7–H19	2.042	2.246	-0.0542	0.0061
CC(=O)[C@H]1C=C1S	C1–H10	2.049	1.886	0.0744	0.0056

C=CC/C=N/CCC#N

atom	x (bohr)	y (bohr)	z (bohr)	Fx (hartree/bohr)	Fy (hartree/bohr)	Fz (hartree/bohr)
C1	-0.737	-0.779	4.774	-0.0001	0.0003	0.0000
C2	-1.258	1.673	4.538	0.0001	-0.0004	-0.0003
C3	-1.023	3.180	2.140	0.0000	0.0006	-0.0001
C4	0.496	1.898	0.140	-0.0008	-0.0002	-0.0006
N5	-0.424	1.374	-2.014	-0.0003	0.0002	0.0033
C6	1.236	0.131	-3.799	0.0028	-0.0618	0.0997
C7	0.239	-2.523	-4.360	-0.0003	-0.0012	0.0021
C8	0.414	-4.135	-2.123	0.0000	-0.0008	0.0008
N9	0.608	-5.343	-0.311	-0.0001	0.0006	-0.0011
H10	-0.087	-1.926	3.212	0.0000	0.0000	0.0000
H11	-0.983	-1.717	6.570	0.0001	-0.0002	0.0001
H12	-1.933	2.711	6.168	-0.0001	0.0001	0.0002
H13	-0.112	4.983	2.582	0.0000	0.0000	0.0000
H14	-2.885	3.622	1.374	0.0000	-0.0001	0.0000
H15	2.460	1.437	0.614	-0.0001	-0.0002	0.0000
H16	3.190	0.015	-3.123	0.0000	-0.0012	0.0017
H17	1.218	1.072	-5.347	-0.0017	0.0643	-0.1055
H18	-1.731	-2.413	-4.943	0.0001	0.0001	0.0000
H19	1.320	-3.391	-5.880	0.0003	-0.0001	-0.0004

CS(=O)(=O)CN(C=O)CO

atom	x (bohr)	y (bohr)	z (bohr)	Fx (hartree/bohr)	Fy (hartree/bohr)	Fz (hartree/bohr)
C1	1.097	-0.177	4.034	0.0599	-0.0148	-0.0347
S2	1.605	2.169	1.730	0.0014	-0.0003	-0.0006
O3	3.761	1.437	0.231	0.0000	0.0001	-0.0003
O4	1.570	4.606	2.901	-0.0003	0.0001	0.0003
C5	-1.130	2.006	-0.275	-0.0003	0.0000	-0.0002
N6	-1.423	-0.347	-1.580	-0.0003	0.0000	-0.0001
C7	-2.999	-2.130	-0.576	0.0002	0.0000	0.0002
O8	-4.148	-1.882	1.391	0.0001	0.0001	0.0001
C9	0.120	-0.965	-3.767	0.0002	-0.0007	0.0001
O10	2.280	-2.358	-3.185	-0.0001	0.0003	0.0000
H11	-0.515	0.195	4.944	-0.0631	0.0146	0.0357
H12	1.025	-2.016	3.121	0.0011	0.0007	-0.0002
H13	2.710	-0.058	5.300	0.0012	-0.0003	-0.0004
H14	-0.857	3.570	-1.590	0.0000	-0.0003	0.0002
H15	-2.771	2.353	0.913	-0.0001	0.0001	0.0000
H16	-3.122	-3.829	-1.757	-0.0001	0.0001	-0.0001
H17	0.576	0.812	-4.707	0.0001	0.0004	-0.0003
H18	-1.001	-2.131	-5.033	0.0001	0.0001	0.0001
H19	3.364	-1.284	-2.179	-0.0001	0.0000	0.0000

S=C(CC1CC1)C1CC1

atom	x (bohr)	y (bohr)	z (bohr)	Fx (hartree/bohr)	Fy (hartree/bohr)	Fz (hartree/bohr)
S1	-2.548	0.011	3.947	0.0001	-0.0002	0.0001
C2	-1.709	-0.548	1.036	0.0001	0.0003	0.0003
C3	0.320	-2.436	0.401	-0.0002	-0.0006	-0.0001
C4	2.710	-1.099	-0.421	0.0005	0.0000	0.0003
C5	4.420	-0.057	1.587	-0.0001	0.0000	0.0004
C6	5.213	-2.337	0.082	0.0002	-0.0003	0.0000
C7	-2.762	0.808	-1.155	0.0000	0.0004	0.0006
C8	-3.329	3.614	-0.926	0.0006	0.0005	0.0005
C9	-5.452	1.793	-1.060	0.0381	0.0041	0.0620
H10	0.715	-3.594	2.056	0.0000	0.0001	-0.0001
H11	-0.350	-3.670	-1.119	0.0001	0.0002	0.0001
H12	2.567	-0.012	-2.146	-0.0002	0.0001	-0.0002
H13	5.375	1.708	1.228	-0.0001	0.0000	-0.0001
H14	3.844	-0.350	3.524	0.0001	0.0001	-0.0003
H15	6.695	-2.106	-1.300	-0.0002	0.0000	0.0000
H16	5.190	-4.147	1.025	-0.0001	0.0001	0.0000
H17	-2.093	0.170	-2.977	-0.0002	0.0000	-0.0001
H18	-2.907	4.426	0.898	0.0001	0.0000	0.0000
H19	-2.917	4.768	-2.557	-0.0002	-0.0004	0.0002
H20	-6.454	1.394	0.671	0.0008	0.0001	0.0011
H21	-6.438	1.678	-2.652	-0.0396	-0.0045	-0.0645

O=C(O)CCOC(=S)CCl

atom	x (bohr)	y (bohr)	z (bohr)	Fx (hartree/bohr)	Fy (hartree/bohr)	Fz (hartree/bohr)
O1	4.398	-0.730	1.512	-0.0004	-0.0002	0.0002
C2	2.832	-2.154	2.337	0.0009	0.0008	-0.0006
O3	2.882	-3.043	4.718	-0.0002	-0.0002	0.0001
C4	0.638	-3.218	0.871	-0.0019	-0.0010	-0.0007
C5	0.076	-1.688	-1.462	-0.0328	-0.0191	-0.0252
O6	-0.907	0.683	-0.589	0.0004	-0.0034	-0.0013
C7	-1.556	2.390	-2.301	-0.0001	0.0010	-0.0006
S8	-1.332	2.103	-5.352	0.0001	0.0000	-0.0001
C9	-2.518	4.737	-1.024	-0.0002	0.0002	0.0004
Cl10	-5.375	4.087	0.645	0.0001	0.0000	0.0000
H11	4.364	-2.326	5.506	0.0000	0.0000	0.0000
H12	1.136	-5.145	0.330	0.0000	0.0002	0.0000
H13	-1.010	-3.339	2.096	0.0001	-0.0001	0.0000
H14	-1.476	-2.686	-2.773	0.0353	0.0227	0.0295
H15	1.769	-1.335	-2.573	-0.0013	-0.0006	-0.0016
H16	-2.919	6.180	-2.415	0.0000	-0.0001	-0.0001
H17	-1.146	5.398	0.356	-0.0001	-0.0001	-0.0002

CP(C)(=O)c1cccc(S)c1

atom	x (bohr)	y (bohr)	z (bohr)	Fx (hartree/bohr)	Fy (hartree/bohr)	Fz (hartree/bohr)
C1	1.216	0.815	-4.917	0.0006	0.0004	-0.0005
P2	-0.379	-1.343	-2.828	-0.0006	-0.0002	-0.0002
C3	-3.692	-0.871	-3.447	0.0003	0.0005	-0.0005
O4	0.462	-3.992	-3.061	0.0000	0.0000	0.0000
C5	0.123	-0.090	0.307	0.0003	0.0002	0.0009
C6	-0.522	2.375	0.999	-0.0008	0.0016	-0.0004
C7	-0.078	3.190	3.453	-0.0119	0.0466	0.0140
C8	1.006	1.571	5.217	-0.0006	0.0024	0.0008
C9	1.654	-0.890	4.532	-0.0002	0.0001	-0.0001
S10	3.013	-2.848	6.854	0.0001	0.0003	0.0003
C11	1.206	-1.715	2.070	0.0002	-0.0007	-0.0009
H12	3.241	0.673	-4.582	-0.0004	0.0001	0.0000
H13	0.820	0.272	-6.863	0.0000	0.0000	0.0005
H14	0.611	2.759	-4.611	0.0000	-0.0003	0.0000
H15	-4.773	-2.069	-2.174	-0.0002	-0.0002	0.0003
H16	-4.242	1.094	-3.167	0.0000	-0.0002	0.0000
H17	-4.090	-1.424	-5.389	0.0001	0.0000	0.0003
H18	-1.365	3.653	-0.356	0.0000	0.0000	-0.0001
H19	-0.622	5.283	4.060	0.0131	-0.0505	-0.0146
H20	1.348	2.223	7.124	0.0001	-0.0002	0.0001
H21	3.335	-4.859	5.363	0.0000	-0.0003	-0.0002
H22	1.685	-3.614	1.477	-0.0001	0.0004	0.0003

CC(=O)[C@H]1C=C1S

atom	x (bohr)	y (bohr)	z (bohr)	Fx (hartree/bohr)	Fy (hartree/bohr)	Fz (hartree/bohr)
C1	-0.422	-3.064	-0.790	-0.0041	0.0681	-0.0159
C2	1.479	-1.618	0.765	-0.0004	0.0024	-0.0009
O3	2.925	-2.667	2.203	-0.0001	-0.0008	0.0001
C4	1.547	1.193	0.495	0.0001	0.0003	0.0001
C5	0.653	2.468	-1.907	-0.0001	-0.0001	0.0009
C6	-0.864	2.628	0.003	0.0001	-0.0002	-0.0001
S7	-3.629	3.655	1.341	0.0002	0.0001	-0.0003
H8	-0.048	-2.795	-2.797	0.0000	0.0012	-0.0004
H9	-2.329	-2.370	-0.439	-0.0001	0.0013	-0.0002
H10	-0.307	-4.895	-0.354	0.0046	-0.0722	0.0172
H11	3.013	2.063	1.642	-0.0002	-0.0002	-0.0001
H12	1.160	2.907	-3.817	0.0000	0.0001	-0.0005
H13	-3.192	2.651	3.616	0.0000	-0.0001	0.0002